Computed conformers (isolated molecules, atoms numbered as in the SMILES, hydrogens last, machine-learned potential, ±0.004 eV)

**CP(C)n1nnnc1S(=O)(=O)c1cccc(/C=N\O)c1O**

conformer: shape | energy above the lowest (eV)
- 1: C1-P2-N4-N5 89°; N7-C8-S9-O10 -20°; C8-S9-C12-C13 95°; C15-C16-C17-N18 -15°; C17-N18-O19-H32 -178°; hydrogen bond O21-H···O10 1.84 Å | 0.000
- 2: C1-P2-N4-N5 40°; N7-C8-S9-O10 1°; C8-S9-C12-C13 -64°; C15-C16-C17-N18 29°; C17-N18-O19-H32 177°; hydrogen bond O21-H···O11 1.77 Å | 0.018
- 3: C1-P2-N4-N5 49°; N7-C8-S9-O10 -114°; C8-S9-C12-C13 88°; C15-C16-C17-N18 17°; C17-N18-O19-H32 178°; hydrogen bond O21-H···O10 1.80 Å | 0.020
- 4: C1-P2-N4-N5 -79°; N7-C8-S9-O10 10°; C8-S9-C12-C13 66°; C15-C16-C17-N18 17°; C17-N18-O19-H32 177°; hydrogen bond O21-H···O11 1.76 Å | 0.032
- 5: C1-P2-N4-N5 12°; N7-C8-S9-O10 153°; C8-S9-C12-C13 -125°; C15-C16-C17-N18 143°; C17-N18-O19-H32 -178°; hydrogen bond O21-H···O19 1.69 Å | 0.051

**C[P@@]([C@@H](N)S(C)(=O)=O)[C@@H]1SCS[C@@]1(C)B(O)O**

- 1: C1-P2-C3-N4 -88°; P2-C3-N4-H22 66°; P2-C3-S5-C6 166°; C1-P2-C9-S10 -164°; S12-C13-B15-O16 -131° | 0.000
- 2: C1-P2-C3-N4 175°; P2-C3-N4-H22 53°; P2-C3-S5-C6 -48°; C1-P2-C9-S10 -87°; S12-C13-B15-O16 97° | 0.180
- 3: C1-P2-C3-N4 -125°; P2-C3-N4-H22 52°; P2-C3-S5-C6 177°; C1-P2-C9-S10 -73°; S12-C13-B15-O16 3° | 0.211
- 4: C1-P2-C3-N4 -83°; P2-C3-N4-H22 -52°; P2-C3-S5-C6 165°; C1-P2-C9-S10 -154°; S12-C13-B15-O16 121° | 0.299

**C[P@@](/C=C/[C@@H]1C[C@H](S(=O)(=O)C2CCCC2)SN1)CC(C)(C)CNN**

- 1: C1-P2-C3-C4 -127°; C3-C4-C5-C6 132°; C6-C7-S8-O9 -50°; C7-S8-C11-C12 179°; C1-P2-C18-C19 176° | 0.000
- 2: C1-P2-C3-C4 -15°; C3-C4-C5-C6 135°; C6-C7-S8-O9 -61°; C7-S8-C11-C12 -67°; C1-P2-C18-C19 162° | 0.066
- 3: C1-P2-C3-C4 -146°; C3-C4-C5-C6 126°; C6-C7-S8-O9 68°; C7-S8-C11-C12 -157°; C1-P2-C18-C19 116°; hydrogen bond N17-H···O10 2.28 Å | 0.096
- 4: C1-P2-C3-C4 133°; C3-C4-C5-C6 -4°; C6-C7-S8-O9 -61°; C7-S8-C11-C12 175°; C1-P2-C18-C19 94° | 0.112
- 5: C1-P2-C3-C4 -132°; C3-C4-C5-C6 -12°; C6-C7-S8-O9 180°; C7-S8-C11-C12 178°; C1-P2-C18-C19 96° | 0.250

**C[P@@](/C=C/[C@H]1C[C@H](S(=O)(=O)C2CCCC2)SN1)CC(C)(C)CNN**

- 1: C1-P2-C3-C4 -18°; C3-C4-C5-C6 -133°; C6-C7-S8-O9 82°; C7-S8-C11-C12 178°; C1-P2-C18-C19 162° | 0.000
- 2: C1-P2-C3-C4 -129°; C3-C4-C5-C6 -131°; C6-C7-S8-O9 80°; C7-S8-C11-C12 178°; C1-P2-C18-C19 98° | 0.002
- 3: C1-P2-C3-C4 -129°; C3-C4-C5-C6 116°; C6-C7-S8-O9 -49°; C7-S8-C11-C12 178°; C1-P2-C18-C19 98° | 0.015
- 4: C1-P2-C3-C4 -146°; C3-C4-C5-C6 -3°; C6-C7-S8-O9 -23°; C7-S8-C11-C12 64°; C1-P2-C18-C19 169° | 0.068
- 5: C1-P2-C3-C4 117°; C3-C4-C5-C6 113°; C6-C7-S8-O9 81°; C7-S8-C11-C12 178°; C1-P2-C18-C19 92° | 0.078